Proton affinities, calculated (gas phase, 298.15 K, machine-learned potential, ±2 kJ/mol):

**C=CC1CCCC(c2ccccc2)O1**

ion formed	atom	proton affinity (kJ/mol)
C=CC1CCCC(c2ccccc2)[OH+]1	O	871

**C1OCC2CNCC2S1**

ion formed	atom	proton affinity (kJ/mol)
C1OCC2C[NH2+]CC2S1	N	961
C1OCC2CNCC2[SH+]1	S	878
C1[OH+]CC2CNCC2S1	O	811

**ClN=CC=CCc1ccccc1**

ion formed	atom	proton affinity (kJ/mol)
Cl[NH+]=CC=CCc1ccccc1	N	887